**Conformers, calculated (isolated molecules, atoms numbered as in the SMILES, hydrogens last, machine-learned potential, ±0.4 kJ/mol)**

C1Cc2nsnc2CN1

| conformer | shape | ΔE (kJ/mol) |
| --- | --- | --- |
| 1 | differs in other angles | 0.00 |
| 2 | differs in other angles | 0.37 |

O=C(CO)Nc1cccc(S)c1

| conformer | shape | ΔE (kJ/mol) |
| --- | --- | --- |
| 1 | O1-C2-C3-O4 180°; C2-C3-O4-H15 -180°; O1-C2-N5-C6 0°; C2-N5-C6-C7 -180°; C9-C10-S11-H20 180°; hydrogen bond N5-H···O4 2.03 Å | 0.00 |
| 2 | O1-C2-C3-O4 -1°; C2-C3-O4-H15 1°; O1-C2-N5-C6 0°; C2-N5-C6-C7 178°; C9-C10-S11-H20 -179°; hydrogen bond O4-H···O1 1.99 Å | 0.75 |
| 3 | O1-C2-C3-O4 180°; C2-C3-O4-H15 -180°; O1-C2-N5-C6 -1°; C2-N5-C6-C7 0°; C9-C10-S11-H20 -1°; hydrogen bond N5-H···O4 2.02 Å | 2.03 |
| 4 | O1-C2-C3-O4 1°; C2-C3-O4-H15 -1°; O1-C2-N5-C6 1°; C2-N5-C6-C7 -2°; C9-C10-S11-H20 1°; hydrogen bond O4-H···O1 1.99 Å | 2.38 |
| 5 | O1-C2-C3-O4 -174°; C2-C3-O4-H15 97°; O1-C2-N5-C6 -1°; C2-N5-C6-C7 1°; C9-C10-S11-H20 -3°; hydrogen bond N5-H···O4 2.10 Å | 2.56 |

O=C(C[C@H]1CO1)C(F)(F)F

| conformer | shape | ΔE (kJ/mol) |
| --- | --- | --- |
| 1 | O1-C2-C3-C4 1°; C2-C3-C4-C5 93°; O1-C2-C7-F8 -121° | 0.00 |
| 2 | O1-C2-C3-C4 -6°; C2-C3-C4-C5 95°; O1-C2-C7-F8 -6° | 0.09 |
| 3 | O1-C2-C3-C4 11°; C2-C3-C4-C5 98°; O1-C2-C7-F8 -110° | 0.18 |
| 4 | O1-C2-C3-C4 -14°; C2-C3-C4-C5 -151°; O1-C2-C7-F8 -126° | 0.55 |

CO/C(CC(F)(F)F)=N/CC(C)=O

| conformer | shape | ΔE (kJ/mol) |
| --- | --- | --- |
| 1 | C1-O2-C3-C4 179°; O2-C3-C4-C5 -86°; C3-C4-C5-F6 59°; C3-N9-C10-C11 77°; N9-C10-C11-C12 158° | 0.00 |
| 2 | C1-O2-C3-C4 178°; O2-C3-C4-C5 -93°; C3-C4-C5-F6 59°; C3-N9-C10-C11 -114°; N9-C10-C11-C12 -7° | 3.67 |
| 3 | C1-O2-C3-C4 -179°; O2-C3-C4-C5 86°; C3-C4-C5-F6 -179°; C3-N9-C10-C11 -89°; N9-C10-C11-C12 -75° | 3.70 |
| 4 | C1-O2-C3-C4 178°; O2-C3-C4-C5 -85°; C3-C4-C5-F6 -59°; C3-N9-C10-C11 -177°; N9-C10-C11-C12 22° | 5.52 |
| 5 | C1-O2-C3-C4 176°; O2-C3-C4-C5 -95°; C3-C4-C5-F6 54°; C3-N9-C10-C11 -108°; N9-C10-C11-C12 -172° | 8.86 |